Enthalpies of homolysis (calculated, isolated molecules, 298.15 K, from a machine-learned potential, ±0.5 kcal/mol)

COC(=O)CC(=O)OCN(C)C:

bond  radicals formed                 enthalpy of homolysis (kcal/mol)
C-N   C[N]COC(=O)CC(=O)OC + [CH3]     82.3
C-N   [CH2]OC(=O)CC(=O)OC + C[N]C     84.2
C-C   [CH2]C(=O)OC + CN(C)CO[C]=O     85.3
C-O   COC(=O)CC([O])=O + [CH2]N(C)C   86.8
C-C   CO[C]=O + [CH2]C(=O)OCN(C)C     87.5
C-O   [CH3] + CN(C)COC(=O)CC([O])=O   88.3
C-H   [CH2]N(C)COC(=O)CC(=O)OC + [H]  93.8
C-H   COC(=O)[CH]C(=O)OCN(C)C + [H]   96.0
C-H   COC(=O)CC(=O)O[CH]N(C)C + [H]   96.4
C-O   C[O] + CN(C)COC(=O)C[C]=O       99.5
C-H   [CH2]OC(=O)CC(=O)OCN(C)C + [H]  99.8
C-O   COC(=O)C[C]=O + CN(C)C[O]       100.0

C=CC(OC(C)=N)c1ccc(F)cc1:

bond  radicals formed                     enthalpy of homolysis (kcal/mol)
C-O   C=C[CH]c1ccc(F)cc1 + CC(=N)[O]      58.5
C-H   C=C[C](OC(C)=N)c1ccc(F)cc1 + [H]    80.4
C-C   [CH]=C + CC(=N)O[CH]c1ccc(F)cc1     87.3
C-C   C=C[CH]OC(C)=N + Fc1cc[c]cc1        87.3
C-C   C=CC(O[C]=N)c1ccc(F)cc1 + [CH3]     95.1
C-H   [CH2]C(=N)OC(C=C)c1ccc(F)cc1 + [H]  96.7
N-H   C=CC(OC(C)=[N])c1ccc(F)cc1 + [H]    98.2
C-O   C=CC([O])c1ccc(F)cc1 + C[C]=N       99.2
C-H   C=[C]C(OC(C)=N)c1ccc(F)cc1 + [H]    109.5
C-H   [CH]=CC(OC(C)=N)c1ccc(F)cc1 + [H]   111.9
C-H   C=CC(OC(C)=N)c1[c]cc(F)cc1 + [H]    113.9
C-H   C=CC(OC(C)=N)c1c[c]c(F)cc1 + [H]    115.1
C-F   C=CC(OC(C)=N)c1cc[c]cc1 + [F]       126.7

O=CCOC(=O)Cc1ccco1:

bond  radicals formed               enthalpy of homolysis (kcal/mol)
C-C   O=[C]OCC=O + [CH2]c1ccco1     78.5
C-H   O=CCOC(=O)[CH]c1ccco1 + [H]   78.9
C-O   [CH2]C=O + [O]C(=O)Cc1ccco1   79.9
C-C   [CH]=O + [CH2]OC(=O)Cc1ccco1  81.1
C-H   O=C[CH]OC(=O)Cc1ccco1 + [H]   89.1
C-H   O=[C]COC(=O)Cc1ccco1 + [H]    89.7
C-O   [O]CC=O + O=[C]Cc1ccco1       100.2
C-C   [CH2]C(=O)OCC=O + [c]1ccco1   106.9
C-H   O=CCOC(=O)Cc1c[c]co1 + [H]    120.0
C-H   O=CCOC(=O)Cc1cc[c]o1 + [H]    120.0
C-H   O=CCOC(=O)Cc1[c]cco1 + [H]    120.2

CC(=O)N1CC(N)CC1=O:

bond  radicals formed               enthalpy of homolysis (kcal/mol)
C-N   CC(=O)N1C[CH]CC1=O + [NH2]    85.4
C-C   [CH3] + NC1CC(=O)N([C]=O)C1   91.3
C-H   CC(=O)N1C[C](N)CC1=O + [H]    91.6
C-H   CC(=O)N1CC(N)[CH]C1=O + [H]   96.0
C-H   CC(=O)N1[CH]C(N)CC1=O + [H]   96.0
C-H   [CH2]C(=O)N1CC(N)CC1=O + [H]  97.8
C-N   C[C]=O + NC1C[N]C(=O)C1       100.1
N-H   CC(=O)N1CC([NH])CC1=O + [H]   101.8